## Tautomeric equilibria (calculated, isolated molecules, 298.15 K, ±0.3 to 0.7 kcal/mol)

| tautomer A | tautomer B | ΔH (A to B) (kcal/mol) | ΔG (A to B) (kcal/mol) | B at equilibrium (%) |
| --- | --- | --- | --- | --- |
| C=CC(N)C(=O)NCNC(C)=O | C=CC(N)=C(O)NCNC(C)=O | 15.0 | 15.6 | <1 |
| C=CC(N)C(=O)NCNC(C)=O | C=CC(=N)C(O)NCNC(=C)O | 45.4 | 46.4 | <1 |
| C=CC(N)C(=O)NCNC(C)=O | C=CC(=N)C(O)NCNC(C)=O | 22.2 | 21.9 | <1 |
| C=CC(N)C(=O)NCNC(C)=O | C=CC(N)C(O)=NCNC(C)=O | 13.4 | 14.2 | <1 |
| CC(=N)OCCC(=O)O | CC(=N)OCC=C(O)O | 24.5 | 23.1 | <1 |
| COC(N)C(=O)OCSC | COC(=N)C(O)OCSC | 10.1 | 10.6 | <1 |
| COC(N)C(=O)OCSC | COC(N)=C(O)OCSC | 23.2 | 23.4 | <1 |
| O=[N+]([O-])C=NCCc1ccccc1 | [O-][N+](O)=C=NCCc1ccccc1 | 37.5 | 36.3 | <1 |
| C=CC(NC=CCF)c1ccc([N+](=O)[O-])cc1 | C=CC(N=CCCF)c1ccc([N+](=O)[O-])cc1 | -2.5 | -2.8 | >99 |
| [N-]=[N+]=CC(=O)CC(N)=O | [N-]=[N+]=CC(O)=CC(=N)O | 17.2 | 18.1 | <1 |
| [N-]=[N+]=CC(=O)CC(N)=O | [N-]=[N+]=CC(=O)CC(=N)O | 18.2 | 18.7 | <1 |
| [N-]=[N+]=CC(=O)CC(N)=O | [N-]=[N+]=CC(=O)C=C(N)O | 5.3 | 6.0 | <1 |
| N#CCC(=O)C=O | N#CC=C(O)C=O | -2.6 | -1.5 | 93 |
| C=Cc1cccnc1C(N)=O | C=Cc1cccnc1C(=N)O | 11.4 | 11.8 | <1 |
| CC(=O)NCC=Cc1cccc(C)c1 | C=C(O)NCC=Cc1cccc(C)c1 | 24.4 | 25.2 | <1 |
| CC(=O)NCC=Cc1cccc(C)c1 | CC(O)=NCC=Cc1cccc(C)c1 | 13.1 | 13.6 | <1 |
| CC(=O)CC=NOC(=O)CCl | CC(O)=CC=NOC(O)=CCl | 22.7 | 23.8 | <1 |
| CC(=O)CC=NOC(=O)CCl | C=C(O)C=CNOC(O)=CCl | 40.9 | 42.2 | <1 |
| CC(=O)CC=NOC(=O)CCl | CC(=O)CC=NOC(O)=CCl | 19.8 | 19.8 | <1 |
| CC(=O)CC=NOC(=O)CCl | CC(=O)C=CNOC(=O)CCl | 5.0 | 5.3 | <1 |
| CC(=O)NC(C(C)=O)c1ccccc1 | C=C(O)NC(C(=C)O)c1ccccc1 | 37.2 | 39.2 | <1 |
| CC(=O)NC(C(C)=O)c1ccccc1 | C=C(O)NC(C(C)=O)c1ccccc1 | 24.4 | 25.5 | <1 |
| CC(=O)NC(C(C)=O)c1ccccc1 | CC(=O)C(N=C(C)O)c1ccccc1 | 12.6 | 14.3 | <1 |
| CC(=O)NC(C(C)=O)c1ccccc1 | CC(=O)NC(=C(C)O)c1ccccc1 | 6.2 | 7.6 | <1 |
| CC(C)c1cc(C(=O)O)nc(CO)n1 | C=C(C)C1=CC(C(=O)O)N=C(CO)N1 | 24.1 | 24.2 | <1 |
| CC(C)c1cc(C(=O)O)nc(CO)n1 | C=C(C)C1=CC(C(=O)O)NC(CO)=N1 | 25.4 | 25.6 | <1 |
| CC(C)c1cc(C(=O)O)nc(CO)n1 | C=C(C)C1=CC(=C(O)O)N=C(CO)N1 | 37.9 | 37.4 | <1 |
| CC(C)c1cc(C(=O)O)nc(CO)n1 | CC(C)=C1C=C(C(=O)O)NC(CO)=N1 | 15.4 | 14.1 | <1 |